# Reaction thermochemistry (calculated, gas phase, 298.15 K, machine-learned potential, ±0.7 kcal/mol)

reaction: ΔH (kcal/mol) | ΔG (kcal/mol) | log10 K
COCC(=NCC(C)C)OC + chlorine (ClCl) → COC(COCCl)=NCC(C)C + hydrogen chloride (Cl): -31.7 | -30.9 | 22.6
COCC(=NCC(C)C)OC + chlorine (ClCl) → COCC(=NCC(C)CCl)OC + hydrogen chloride (Cl): -29.5 | -28.7 | 21.1
COCC(=NCC(C)C)OC + hydrogen ([H][H]) → COCC(NCC(C)C)OC: -13.3 | -5.1 | 3.7
COCC(=NCC(C)C)OC + methane (C) → ethane (CC) + CCCN=C(COC)OC: 4.5 | 3.3 | -2.4
CC(C)(C)C(=O)CCC=O + methanol (CO) → COC(O)(CCC=O)C(C)(C)C: -3.5 | 10.8 | -7.9
CC(C)(C)C(=O)CCC=O + hydrogen cyanide (C#N) → CC(C)(C)C(O)(C#N)CCC=O: -11.2 | 1.2 | -0.9
CC(C)(C)C(=O)CCC=O + methane (C) → CC(C)(C)C=O + CCCC=O: 10.1 | 7.1 | -5.2
CC(C)(C)C(=O)CCC=O + methane (C) → CC(=O)C(C)(C)C + propanal (CCC=O): 4.3 | 1.5 | -1.1
CC(Cl)NC(=O)c1ccccc1 + nitric acid (O[N+](=O)[O-]) → CC(Cl)NC(=O)c1ccccc1[N+](=O)[O-] + water (O): -24.9 | -23.3 | 17.1
CC(Cl)NC(=O)c1ccccc1 + nitric acid (O[N+](=O)[O-]) → CC(Cl)NC(=O)c1ccc([N+](=O)[O-])cc1 + water (O): -29.0 | -27.6 | 20.2
CC(Cl)NC(=O)c1ccccc1 + water (O) → CC(N)Cl + benzoic acid (O=C(O)c1ccccc1): 0.6 | -0.8 | 0.6
CC(Cl)NC(=O)c1ccccc1 + chlorine (ClCl) → CC(Cl)NC(=O)c1ccc(Cl)cc1 + hydrogen chloride (Cl): -29.1 | -28.5 | 20.9
NCC(CCF)Oc1ccccc1 + nitric acid (O[N+](=O)[O-]) → NCC(CCF)Oc1cccc([N+](=O)[O-])c1 + water (O): -30.6 | -28.7 | 21.0
NCC(CCF)Oc1ccccc1 + methane (C) → ethylamine (CCN) + FCCCOc1ccccc1: 6.1 | 3.6 | -2.7
NCC(CCF)Oc1ccccc1 + nitric acid (O[N+](=O)[O-]) → NCC(CCF)Oc1ccccc1[N+](=O)[O-] + water (O): -27.7 | -25.6 | 18.7
NCC(CCF)Oc1ccccc1 + methane (C) → CCCF + NCCOc1ccccc1: 5.6 | 2.9 | -2.1
CC(C)CC(=O)c1cccc(C=O)c1 + hydroxylamine (NO) → CC(C)CC(=O)c1cccc(C=NO)c1 + water (O): -12.7 | -11.4 | 8.3
CC(C)CC(=O)c1cccc(C=O)c1 + hydrogen cyanide (C#N) → CC(C)CC(O)(C#N)c1cccc(C=O)c1: -6.5 | 5.0 | -3.7
CC(C)CC(=O)c1cccc(C=O)c1 + hydrogen cyanide (C#N) → CC(C)CC(=O)c1cccc(C(O)C#N)c1: -8.0 | 3.0 | -2.2
CC(C)CC(=O)c1cccc(C=O)c1 + methane (C) → propane (CCC) + CCC(=O)c1cccc(C=O)c1: 4.1 | 1.9 | -1.4
CC(C)(C)CC=CCC#N + chlorine (ClCl) → CC(C)(C)CC=CC(Cl)C#N + hydrogen chloride (Cl): -23.5 | -22.9 | 16.8
CC(C)(C)CC=CCC#N + hydrogen bromide (Br) → CC(C)(C)CC(Br)CCC#N: -15.7 | -4.2 | 3.1
CC(C)(C)CC=CCC#N + 1,3-butadiene (C=CC=C) → CC(C)(C)CC1CC=CCC1CC#N: -37.7 | -21.8 | 16.0
CC(C)(C)CC=CCC#N + chlorine (ClCl) → CC(C)(CCl)CC=CCC#N + hydrogen chloride (Cl): -29.6 | -28.7 | 21.0